**Calculated bonds broken and formed (gas phase, 298.15 K, bond dissociation enthalpies in kcal/mol, machine-learned potential, ±0.6 kcal/mol)**

CC(CC(=O)O)CC(C)(C)C + BrBr -> CC(C)(C)CBr + CC(Br)CC(=O)O: ΔH -10.8 kcal/mol
  broken: C-C in CC(CC(=O)O)CC(C)(C)C 86.0, Br-Br in BrBr 46.0
  formed: C-Br in CC(C)(C)CBr 72.3, C-Br in CC(Br)CC(=O)O 70.5

COP(=O)(OC)C(C)CCN(C)C + OO -> COP(=O)(O)C(C)CCN(C)C + COO: ΔH -8.8 kcal/mol
  broken: P-O in COP(=O)(OC)C(C)CCN(C)C 109.6, O-O in OO 50.1
  formed: P-O in COP(=O)(O)C(C)CCN(C)C 124.4, O-O in COO 44.1